Computed conformers (isolated molecules, atoms numbered as in the SMILES, hydrogens last, ±0.004 eV)

CC#C/C=C/C(=O)CCCl

| conformer | shape | ΔE (eV) |
| --- | --- | --- |
| 1 | C4-C5-C6-O7 0°; C5-C6-C8-C9 180°; C6-C8-C9-Cl10 180° | 0.000 |
| 2 | C4-C5-C6-O7 -180°; C5-C6-C8-C9 -180°; C6-C8-C9-Cl10 180° | 0.003 |
| 3 | C4-C5-C6-O7 178°; C5-C6-C8-C9 -161°; C6-C8-C9-Cl10 73° | 0.040 |
| 4 | C4-C5-C6-O7 169°; C5-C6-C8-C9 117°; C6-C8-C9-Cl10 -69° | 0.051 |
| 5 | C4-C5-C6-O7 5°; C5-C6-C8-C9 -115°; C6-C8-C9-Cl10 67° | 0.054 |

CC#C/C=C\C(=O)CCCl

| conformer | shape | ΔE (eV) |
| --- | --- | --- |
| 1 | C4-C5-C6-O7 -180°; C5-C6-C8-C9 180°; C6-C8-C9-Cl10 -180° | 0.000 |
| 2 | C4-C5-C6-O7 170°; C5-C6-C8-C9 -168°; C6-C8-C9-Cl10 75° | 0.055 |
| 3 | C4-C5-C6-O7 2°; C5-C6-C8-C9 180°; C6-C8-C9-Cl10 -180° | 0.084 |
| 4 | C4-C5-C6-O7 153°; C5-C6-C8-C9 143°; C6-C8-C9-Cl10 -73° | 0.094 |
| 5 | C4-C5-C6-O7 157°; C5-C6-C8-C9 -59°; C6-C8-C9-Cl10 -59° | 0.096 |

C=C[C@@H](F)N=C=O

| conformer | shape | ΔE (eV) |
| --- | --- | --- |
| 1 | C1-C2-C3-F4 -128°; C2-C3-N5-C6 -95° | 0.000 |
| 2 | C1-C2-C3-F4 0°; C2-C3-N5-C6 -66° | 0.011 |

C[C@@H]1CCCC[C@@H]2C[C@H](SC(F)(F)F)CS[C@@]21Nc1nnco1

| conformer | shape | ΔE (eV) |
| --- | --- | --- |
| 1 | C8-C9-S10-C11 156°; C9-S10-C11-F12 62°; S16-C17-N18-C19 -174°; C17-N18-C19-N20 -15° | 0.000 |
| 2 | C8-C9-S10-C11 154°; C9-S10-C11-F12 -60°; S16-C17-N18-C19 59°; C17-N18-C19-N20 20° | 0.017 |
| 3 | C8-C9-S10-C11 62°; C9-S10-C11-F12 47°; S16-C17-N18-C19 -174°; C17-N18-C19-N20 -15° | 0.042 |
| 4 | C8-C9-S10-C11 73°; C9-S10-C11-F12 -72°; S16-C17-N18-C19 -176°; C17-N18-C19-N20 -19°; C6 on C7 axial; S10 on C9 axial; N18 on C17 axial; C2 on C17 equatorial | 0.047 |
| 5 | C8-C9-S10-C11 156°; C9-S10-C11-F12 -175°; S16-C17-N18-C19 -164°; C17-N18-C19-N20 133° | 0.059 |

C[C@@H]1CCCC[C@@H]2C[C@H](SC(F)(F)F)CS[C@]21Nc1nnco1

| conformer | shape | ΔE (eV) |
| --- | --- | --- |
| 1 | C8-C9-S10-C11 73°; C9-S10-C11-F12 46°; S16-C17-N18-C19 34°; C17-N18-C19-N20 -125°; C6 on C7 equatorial; S10 on C9 equatorial; N18 on C17 axial; C2 on C17 equatorial | 0.000 |
| 2 | C8-C9-S10-C11 157°; C9-S10-C11-F12 -177°; S16-C17-N18-C19 60°; C17-N18-C19-N20 119°; C6 on C7 equatorial; S10 on C9 equatorial; N18 on C17 axial; C2 on C17 equatorial | 0.031 |
| 3 | C8-C9-S10-C11 159°; C9-S10-C11-F12 66°; S16-C17-N18-C19 70°; C17-N18-C19-N20 123°; C6 on C7 equatorial; S10 on C9 equatorial; N18 on C17 axial; C2 on C17 equatorial | 0.034 |
| 4 | C8-C9-S10-C11 88°; C9-S10-C11-F12 -62°; S16-C17-N18-C19 -157°; C17-N18-C19-N20 16°; C6 on C7 equatorial; S10 on C9 equatorial; N18 on C17 axial; C2 on C17 equatorial | 0.095 |
| 5 | C8-C9-S10-C11 -80°; C9-S10-C11-F12 169°; S16-C17-N18-C19 70°; C17-N18-C19-N20 132°; C6 on C7 equatorial; S10 on C9 equatorial; N18 on C17 axial; C2 on C17 equatorial | 0.096 |

Cc1c(C(C)(C)C)n[nH]c1NC(=O)N(C=O)c1[nH]cnc1/C=N/O

| conformer | shape | ΔE (eV) |
| --- | --- | --- |
| 1 | C2-C3-C4-C5 -173°; N9-C10-N11-C12 22°; C10-N11-C12-O13 -18°; N11-C12-N14-C15 160°; C12-N14-C15-O16 -173°; hydrogen bond N9-H···O13 2.15 Å | 0.000 |
| 2 | C2-C3-C4-C5 54°; N9-C10-N11-C12 9°; C10-N11-C12-O13 -4°; N11-C12-N14-C15 168°; C12-N14-C15-O16 -170°; hydrogen bond N9-H···O13 2.14 Å | 0.166 |